# Enthalpies of isomers, computed (isolated molecules, 298.15 K, ±0.9 kJ/mol)

## C7H12BNO3

isomer: ΔH relative to the lowest isomer listed (kJ/mol)
C=C[C@@H](N/C=C\C(C)=O)B(O)O: 0
C=C[C@@H](N/C=C/C(C)=O)B(O)O: 16

## C11H19NOS

CC(=O)N[C@@H]1CCCC[C@H]2CCS[C@H]21: 0
CC(=O)N[C@@H]1CCCC[C@@H]2CCS[C@H]21: 1
CC(=O)N[C@@H]1CCCC[C@H]2CCS[C@@H]21: 3
CC(=O)N[C@@H]1CCCC[C@@H]2CCS[C@@H]21: 5

## C7H9ClO2

O=C(O)C/C(=C\Cl)C1CC1: 0
O=C(O)C/C(=C/Cl)C1CC1: 6